# Computed electron affinities of radicals (gas phase, 298.15 K, machine-learned potential, ±0.5 kcal/mol)

radical: anion, electron affinity (kcal/mol)
[C]#CCC(N)O: [C-]#CCC(N)O, 77.5
C#CCC([NH])O: C#CCC([NH-])O, 36.3
C#CCC(N)[O]: C#CCC(N)[O-], 54.1
CC(=O)CC([S])N=O: CC(=O)CC([S-])N=O, 68.4
O=C[CH]C#CCF: O=C[CH-]C#CCF, 56.9
NC1SCCCC1[O]: NC1SCCCC1[O-], 54.6
[CH2]S(=O)(=O)CNCS: [CH2-]S(=O)(=O)CNCS, 58.5
CS(=O)(=O)[CH]NCS: CS(=O)(=O)[CH-]NCS, 41.8
CS(=O)(=O)CNC[S]: CS(=O)(=O)CNC[S-], 62.0
[NH]C(O)C(=O)OCCO: [NH-]C(O)C(=O)OCCO, 51.5
N[C](O)C(=O)OCCO: N[C-](O)C(=O)OCCO, 30.7
NC([O])C(=O)OCCO: NC([O-])C(=O)OCCO, 74.8
NC(O)C(=O)OCC[O]: NC(O)C(=O)OCC[O-], 52.9
[S]c1cc(Cl)n[nH]1: [S-]c1cc(Cl)n[nH]1, 65.1
SC1=CC(Cl)=N[N]1: Sc1cc(Cl)n[n-]1, 72.4